Conformers, computed (isolated molecules, atoms numbered as in the SMILES, hydrogens last, from a machine-learned potential, ±0.1 kcal/mol):

CC[C@H]1CCC[C@@H](CN)C1

conformer: shape, ΔE (kcal/mol)
1: C1-C2-C3-C4 63°; C6-C7-C8-N9 -175°; C7-C8-N9-H26 55°; C2 on C3 equatorial; C8 on C7 equatorial, 0.00
2: C1-C2-C3-C4 174°; C6-C7-C8-N9 -62°; C7-C8-N9-H26 62°; C2 on C3 equatorial; C8 on C7 equatorial, 0.00
3: C1-C2-C3-C4 63°; C6-C7-C8-N9 -62°; C7-C8-N9-H26 -55°; C2 on C3 equatorial; C8 on C7 equatorial, 0.00
4: C1-C2-C3-C4 63°; C6-C7-C8-N9 -174°; C7-C8-N9-H26 172°; C2 on C3 equatorial; C8 on C7 equatorial, 0.03
5: C1-C2-C3-C4 63°; C6-C7-C8-N9 -63°; C7-C8-N9-H26 -172°; C2 on C3 equatorial; C8 on C7 equatorial, 0.04

CC[C@H]1CCC[C@H](CO)C1

1: C1-C2-C3-C4 63°; C6-C7-C8-O9 60°; C7-C8-O9-H26 59°; C2 on C3 equatorial; C8 on C7 axial, 0.00
2: C1-C2-C3-C4 174°; C6-C7-C8-O9 176°; C7-C8-O9-H26 -60°; C2 on C3 equatorial; C8 on C7 axial, 0.02
3: C1-C2-C3-C4 62°; C6-C7-C8-O9 177°; C7-C8-O9-H26 -60°; C2 on C3 equatorial; C8 on C7 axial, 0.02
4: C1-C2-C3-C4 -62°; C6-C7-C8-O9 60°; C7-C8-O9-H26 60°; C2 on C3 equatorial; C8 on C7 axial, 0.95
5: C1-C2-C3-C4 64°; C6-C7-C8-O9 -64°; C7-C8-O9-H26 -180°; C2 on C3 equatorial; C8 on C7 axial, 1.68

CC[C@H]1CCC[C@@H](CO)C1

1: C1-C2-C3-C4 174°; C6-C7-C8-O9 -175°; C7-C8-O9-H26 -180°; C2 on C3 equatorial; C8 on C7 equatorial, 0.00
2: C1-C2-C3-C4 63°; C6-C7-C8-O9 -174°; C7-C8-O9-H26 -68°; C2 on C3 equatorial; C8 on C7 equatorial, 0.00
3: C1-C2-C3-C4 174°; C6-C7-C8-O9 -63°; C7-C8-O9-H26 68°; C2 on C3 equatorial; C8 on C7 equatorial, 0.01
4: C1-C2-C3-C4 175°; C6-C7-C8-O9 -60°; C7-C8-O9-H26 -64°; C2 on C3 equatorial; C8 on C7 equatorial, 0.07
5: C1-C2-C3-C4 63°; C6-C7-C8-O9 -60°; C7-C8-O9-H26 -64°; C2 on C3 equatorial; C8 on C7 equatorial, 0.07

CC[C@H]1CCC[C@H](N)C1

1: C1-C2-C3-C4 63°; C6-C7-N8-H23 179°; C2 on C3 equatorial; N8 on C7 axial, 0.00
2: C1-C2-C3-C4 174°; C6-C7-N8-H23 61°; C2 on C3 equatorial; N8 on C7 axial, 0.02
3: C1-C2-C3-C4 175°; C6-C7-N8-H23 179°; C2 on C3 axial; N8 on C7 equatorial, 0.85
4: C1-C2-C3-C4 63°; C6-C7-N8-H23 56°; C2 on C3 axial; N8 on C7 equatorial, 0.94
5: C1-C2-C3-C4 63°; C6-C7-N8-H23 -63°; C2 on C3 axial; N8 on C7 equatorial, 0.98